Enthalpies of isomers, computed (gas phase, 298.15 K):

**C12H22BNO3Si (±0.012 eV)**

| isomer | ΔH relative to the lowest isomer listed (eV) |
| --- | --- |
| C[Si](C)(C)OB(O)[C@@H]1C[C@H](CNc2ccco2)C1 | 0.000 |
| C[Si](C)(C)OB(O)[C@@H]1C[C@@H](CNc2ccco2)C1 | 0.018 |

**C10H8ClNO (±0.02 eV)**

| isomer | ΔH relative to the lowest isomer listed (eV) |
| --- | --- |
| CC(=O)c1cc2cccc(Cl)c2[nH]1 | 0.000 |
| C#CCNC(=O)c1cccc(Cl)c1 | 1.894 |
| ClCc1ncccc1-c1ccco1 | 1.125 |
| ClCc1cccnc1-c1ccco1 | 1.183 |
| Clc1ccc(Oc2ccccc2)[nH]1 | 1.276 |
| C#CCC(=O)Nc1cccc(Cl)c1 | 1.718 |
| CC(=O)c1cccc2cc(Cl)[nH]c12 | 0.056 |
| C#Cc1cccc(NC(=O)CCl)c1 | 1.686 |

**C10H21NO (±0.01 eV)**

| isomer | ΔH relative to the lowest isomer listed (eV) |
| --- | --- |
| COC[C@@H]1CC[C@H](N(C)C)CC1 | 0.005 |
| COC[C@@H]1CC[C@@H](N(C)C)CC1 | 0.000 |

**C11H14S (±0.01 eV)**

| isomer | ΔH relative to the lowest isomer listed (eV) |
| --- | --- |
| S[C@H]1CC[C@H]1Cc1ccccc1 | 0.071 |
| S[C@H]1CC[C@@H]1Cc1ccccc1 | 0.000 |

**C17H24N2O2S (±0.014 eV)**

| isomer | ΔH relative to the lowest isomer listed (eV) |
| --- | --- |
| C=C(NS(=O)(=O)[C@H]1CCC[C@H]2CCCC[C@@H]21)c1ccccn1 | 0.000 |
| C=C(NS(=O)(=O)[C@H]1CCC[C@H]2CCCC[C@H]21)c1ccccn1 | 0.054 |
| C=C(NS(=O)(=O)[C@H]1CCC[C@@H]2CCCC[C@@H]21)c1ccccn1 | 0.315 |
| C=C(NS(=O)(=O)[C@H]1CCC[C@@H]2CCCC[C@H]21)c1ccccn1 | 0.305 |

**C7H10F5NOS (±0.011 eV)**

| isomer | ΔH relative to the lowest isomer listed (eV) |
| --- | --- |
| C[C@]1([C@H](O)S)C[C@](N)(C(F)(F)F)C1(F)F | 0.020 |
| C[C@]1([C@@H](O)S)C[C@](N)(C(F)(F)F)C1(F)F | 0.023 |
| C[C@]1([C@@H](O)S)C[C@@](N)(C(F)(F)F)C1(F)F | 0.020 |
| C[C@]1([C@H](O)S)C[C@@](N)(C(F)(F)F)C1(F)F | 0.000 |

**C4H3N5O (±0.009 eV)**

| isomer | ΔH relative to the lowest isomer listed (eV) |
| --- | --- |
| N#CO/N=C/n1cncn1 | 0.000 |
| N#CO/N=C\n1cncn1 | 0.001 |

**C6H10S2 (±0.016 eV)**

| isomer | ΔH relative to the lowest isomer listed (eV) |
| --- | --- |
| C1C[C@H]2CSS[C@H]2C1 | 0.000 |
| CS/C=C\C=C/SC | 1.357 |
| C1C[C@@H]2CCS[C@@H]2S1 | 0.093 |
| C#CCSSCCC | 1.895 |
| C=CC[C@H]1CSCS1 | 0.869 |
| CSCC#CCSC | 2.112 |
| CC#CCSCSC | 1.994 |
| C=C[C@H]1CCSCS1 | 0.861 |